Bonds broken and formed, computed (isolated molecules, 298.15 K, bond dissociation enthalpies in kJ/mol, from a machine-learned potential, ±2 kJ/mol)

C#CC(O)C(O)CC(C)C + chlorine (ClCl) -> C#CC(O)Cl + CC(C)CC(O)Cl
Broken: C-C in C#CC(O)C(O)CC(C)C 308.9, Cl-Cl in chlorine (ClCl) 242.0
Formed: C-Cl in C#CC(O)Cl 286.3, C-Cl in CC(C)CC(O)Cl 353.5
ΔH = 550.9 - 639.8 = -88.9 kJ/mol

C#CC(O)C(O)CCCl + hydrogen fluoride (F) -> FCCCl + C#CC(O)CO
Broken: C-C in C#CC(O)C(O)CCCl 367.1, F-H in hydrogen fluoride (F) 570.3
Formed: C-F in FCCCl 465.4, C-H in C#CC(O)CO 400.1
ΔH = 937.4 - 865.5 = 71.9 kJ/mol